One bond to hydrogen stretched or pressed: calculated positions (Å) and forces (eV/Å, ±0.009); atoms in the order of the SMILES, hydrogens last

| molecule | bond | relaxed length (Å) | length (Å) | force on H, away from its neighbour (eV/Å) | energy above the relaxed shape (eV) |
| --- | --- | --- | --- | --- | --- |
| CC(=O)O[C@@H](N)CCN | C1–H12 | 1.09 | 0.96 | 6.48 | 0.37 |
| S[C@@H](Br)CC[C@H]1CO1 | S1–H9 | 1.34 | 1.18 | 6.51 | 0.45 |

**CC(=O)O[C@@H](N)CCN**

21
positions, forces
C 0.74 -0.35 3.10 3.85 -4.76 -0.71
C 1.26 -0.38 1.70 0.12 -0.10 0.01
O 2.43 -0.39 1.39 -0.01 0.01 -0.03
O 0.26 -0.40 0.81 -0.02 0.01 0.01
C 0.67 -0.43 -0.60 0.01 -0.04 -0.01
N 1.25 -1.67 -0.99 0.02 0.03 0.02
C -0.58 -0.13 -1.39 -0.01 0.01 0.00
C -1.19 1.22 -1.05 -0.01 0.00 -0.02
N -2.34 1.46 -1.91 0.02 -0.01 0.02
H 0.18 -1.26 3.30 0.09 -0.06 -0.02
H 1.57 -0.26 3.80 0.06 -0.08 -0.01
H 0.14 0.39 3.21 -4.08 4.98 0.74
H 1.43 0.35 -0.72 0.01 0.01 0.00
H 2.09 -1.86 -0.47 -0.02 0.00 -0.01
H 0.60 -2.44 -0.87 -0.01 0.00 0.00
H -1.31 -0.91 -1.23 0.00 0.01 0.00
H -0.30 -0.15 -2.45 0.00 0.00 0.00
H -1.54 1.21 -0.02 0.00 0.00 0.01
H -0.42 1.99 -1.12 -0.01 0.00 0.00
H -2.81 2.32 -1.64 0.00 0.01 0.00
H -2.05 1.59 -2.87 0.00 0.00 0.00

**S[C@@H](Br)CC[C@H]1CO1**

17
positions, forces
S 2.39 -1.10 0.47 -2.44 -3.28 -5.02
C 0.71 -1.16 1.09 -0.02 -0.03 -0.05
Br 0.60 -2.18 2.76 0.01 0.01 -0.01
C 0.06 0.20 1.32 0.04 0.02 0.02
C -0.12 0.99 0.02 -0.01 0.04 0.02
C -1.12 0.36 -0.90 -0.01 -0.02 -0.04
C -0.97 0.42 -2.35 0.00 0.00 -0.01
O -0.67 -0.78 -1.63 -0.01 0.01 0.01
H 2.83 -0.50 1.38 2.46 3.30 5.05
H 0.16 -1.75 0.37 -0.02 -0.01 0.02
H -0.91 0.04 1.79 0.00 0.00 0.00
H 0.68 0.76 2.02 -0.02 0.00 -0.01
H 0.83 1.09 -0.49 0.01 0.00 0.00
H -0.47 2.00 0.28 0.00 -0.02 -0.01
H -2.13 0.25 -0.50 0.00 0.00 0.01
H -1.84 0.36 -2.99 0.01 0.00 0.01
H -0.10 0.92 -2.77 0.00 0.00 0.00